Relaxed molecules, calculated positions (Å). Atoms in no particular order

atom x y z
H1 -1.93 -0.46 -0.87
H2 1.12 -1.71 2.98
H3 2.47 0.11 1.67
H4 0.22 0.96 1.58
H5 0.98 0.98 -2.28
C6 0.38 0.08 0.94
H7 -0.52 -2.21 3.40
H8 -0.03 -0.53 3.61
H9 3.09 0.01 -1.04
H10 -2.00 1.09 -0.08
C11 -0.03 0.43 -0.47
C12 1.03 0.68 -1.24
C13 -2.25 0.59 -3.24
C14 -1.70 1.19 -2.18
H15 -2.56 -0.44 -3.20
H16 -1.45 -0.85 1.56
H17 2.74 1.54 -0.26
C18 -1.47 0.53 -0.86
C19 -0.39 -1.08 1.55
H20 -0.26 -1.96 0.91
H21 2.04 -1.26 0.66
H22 -2.39 1.12 -4.17
C23 1.89 -0.19 0.80
H24 -1.39 2.23 -2.26
C25 0.07 -1.40 2.97
C26 2.33 0.55 -0.48

Bonds of each atom but hydrogen, with their lengths:
C6: H4 1.10, C11 1.51, C19 1.52, C23 1.54
C11: C6 1.51, C12 1.33, C18 1.50
C12: H5 1.08, C11 1.33, C26 1.51
C13: C14 1.34, H15 1.08, H22 1.08
C14: C13 1.34, C18 1.49, H24 1.09
C18: H1 1.09, H10 1.10, C11 1.50, C14 1.49
C19: C6 1.52, H16 1.08, H20 1.10, C25 1.53
C23: H3 1.09, C6 1.54, H21 1.09, C26 1.54
C25: H2 1.09, H7 1.09, H8 1.08, C19 1.53
C26: H9 1.09, C12 1.51, H17 1.09, C23 1.54

Double bonds: C11=C12, C13=C14

SMILES: C=CCC1=CCC[C@@H]1CC

Atoms in the order of the SMILES: C13, C14, C18, C11, C12, C26, C23, C6, C19, C25

atom x y z
C1 0.96 -1.17 -2.38
C2 -1.66 1.65 2.69
H3 -3.05 2.56 1.33
C4 -2.25 1.84 1.45
H5 3.12 -1.10 -2.09
C6 -0.63 0.72 2.84
C7 -0.78 0.21 0.52
H8 0.99 -0.67 -3.35
C9 -1.81 1.12 0.34
H10 0.20 -1.95 -2.40
O11 -0.38 -0.57 -0.57
S12 1.49 1.22 -1.10
C13 2.30 -1.81 -2.14
C14 -0.18 -0.01 1.75
H15 -0.18 0.57 3.81
F16 2.56 -2.70 -3.13
F17 2.27 -2.50 -0.97
H18 -2.24 1.25 -0.64
C19 0.65 -0.15 -1.31
H20 -2.01 2.21 3.54
H21 0.62 -0.73 1.84

Bonds of each atom but hydrogen, with their lengths:
C1: H8 1.09, H10 1.09, C13 1.50, C19 1.51
C2: C4 1.39, C6 1.40, H20 1.08
C4: C2 1.39, H3 1.08, C9 1.39
C6: C2 1.40, C14 1.39, H15 1.08
C7: C9 1.39, O11 1.40, C14 1.39
C9: C4 1.39, C7 1.39, H18 1.08
O11: C7 1.40, C19 1.34
S12: C19 1.62
C13: C1 1.50, H5 1.09, F16 1.36, F17 1.36
C14: C6 1.39, C7 1.39, H21 1.08
F16: C13 1.36
F17: C13 1.36
C19: C1 1.51, O11 1.34, S12 1.62

Double bond: S12=C19
Aromatic bonds: C2:C4, C2:C6, C4:C9, C6:C14, C7:C9, C7:C14

SMILES: FC(F)CC(=S)Oc1ccccc1

Atoms in the order of the SMILES: F17, C13, F16, C1, C19, S12, O11, C7, C14, C6, C2, C4, C9